**Electron affinities of radicals (computed, isolated molecules, 298.15 K, from a machine-learned potential, ±0.5 kcal/mol)**

radical: anion | electron affinity (kcal/mol)
[CH2]C(=O)CC(C[SiH3])OC(C)=O: [CH2-]C(=O)CC(C[SiH3])OC(C)=O | 49.6
[CH2]C(=O)OC(C[SiH3])CC(C)=O: [CH2-]C(=O)OC(C[SiH3])CC(C)=O | 51.5
CC(=O)[CH]C(C[SiH3])OC(C)=O: CC(=O)[CH-]C(C[SiH3])OC(C)=O | 54.6
[CH2]C(=O)c1ccc(C=O)[nH]1: [CH2-]C(=O)c1ccc(C=O)[nH]1 | 57.9
CC(=O)C1=CC=C(C=O)[N]1: CC(=O)c1ccc(C=O)[n-]1 | 80.6
[O]C(=O)c1ncccc1C1CC1: O=C([O-])c1ncccc1C1CC1 | 82.7